# Electron affinities of radicals (calculated, isolated molecules, 298.15 K, machine-learned potential, ±0.4 kcal/mol)

radical	anion	electron affinity (kcal/mol)
[CH2]C(=O)CC=N	[CH2-]C(=O)CC=N	50.6
CC(=O)[CH]C=N	CC(=O)[CH-]C=N	54.5
[CH2]C(=O)OC=N	[CH2-]C(=O)OC=N	56.1